Tautomers (computed, isolated molecules, 298.15 K, ±1.2 to 3 kJ/mol):

| tautomer A | tautomer B | ΔH (A to B) (kJ/mol) | ΔG (A to B) (kJ/mol) |
| --- | --- | --- | --- |
| C=C(O)NCC(=O)CC=CCc1ccccc1 | CC(=O)NCC(=O)C=CCCc1ccccc1 | -114.7 | -117.2 |
| CC(O)=NC=C(O)CC=CCc1ccccc1 | CC(=O)NCC(=O)C=CCCc1ccccc1 | -80.7 | -85.4 |
| CC(=O)NC=C(O)CC=CCc1ccccc1 | CC(=O)NCC(=O)C=CCCc1ccccc1 | -37.9 | -42.4 |
| C=C(O)NCC(=O)C=CCCc1ccccc1 | CC(=O)NCC(=O)C=CCCc1ccccc1 | -106.6 | -110.5 |
| C=C(O)OCS(=O)(=O)NCC(C)(C)C | CC(=O)OCS(=O)(=O)NCC(C)(C)C | -107.2 | -110.4 |
| CC(C)=C1NC(C#N)=CO1 | CC(C)c1nc(C#N)co1 | -101.9 | -98.5 |
| OC=CC(=S)CF | O=CCC(=S)CF | 25.4 | 21.6 |
| O=CC=C(S)CF | O=CCC(=S)CF | 18.7 | 16.5 |
| O=CCC(S)=CF | O=CCC(=S)CF | -0.5 | 1.4 |
| OC=CC(S)=CF | O=CCC(=S)CF | -18.5 | -19.5 |
| C=c1ccc(=C(C)NC)cc1 | CN=C(C)c1ccc(C)cc1 | -96.8 | -99.5 |
| CC#CC(C=CO)CS | CC#CC(CS)CC=O | -41.4 | -40.4 |
| CON=C(O)O | CONC(=O)O | -38.8 | -38.3 |
| O=C(C=C(O)O)NCO | O=C(O)CC(=O)NCO | -35.0 | -38.7 |
| O=C(O)CC(O)=NCO | O=C(O)CC(=O)NCO | -63.4 | -63.1 |
| O=C(O)C=C(O)NCO | O=C(O)CC(=O)NCO | -36.4 | -38.0 |
| OCN=C(O)C=C(O)O | O=C(O)CC(=O)NCO | -93.8 | -99.3 |